Reaction energies (computed, gas phase, 298.15 K, from a machine-learned potential, ±0.03 eV)

reaction,heat of reaction (eV),Gibbs energy of reaction (eV)
COC(=O)CCC(C)N + C = CCC(C)N + COC(C)=O,0.162,0.018
Fc1ccc(N2CC2)cc1 + ClCl = Fc1ccc(N2CC2)c(Cl)c1 + Cl,-1.225,-1.187
NN=COc1ccccc1 + ClCl = NN=COc1ccccc1Cl + Cl,-1.165,-1.145
CN(C)CC(N=O)P(C)C + ClCl = CN(C)CC(N=O)P(C)CCl + Cl,-1.123,-1.075
CC(CCN)ON=O + C = CCC(C)ON=O + CN,0.211,0.124
CC#CC=CC(=O)OCC + Cl = CC#CCC(Cl)C(=O)OCC,-0.337,0.141